Computed torsional profiles (isolated molecules, the rest relaxed at each angle, atoms numbered as in the SMILES, hydrogens last, machine-learned potential, ±0.4 kJ/mol)

C=NCc1ccc(C)cc1:

{"n2_c3_c4_c5_angle_degrees": -150, "energy_kj_per_mol": 0}
{"n2_c3_c4_c5_angle_degrees": -120, "energy_kj_per_mol": 0}
{"n2_c3_c4_c5_angle_degrees": -90, "energy_kj_per_mol": 1}
{"n2_c3_c4_c5_angle_degrees": -60, "energy_kj_per_mol": 0}
{"n2_c3_c4_c5_angle_degrees": -30, "energy_kj_per_mol": 0}
{"n2_c3_c4_c5_angle_degrees": 0, "energy_kj_per_mol": 1}
{"n2_c3_c4_c5_angle_degrees": 30, "energy_kj_per_mol": 0}
{"n2_c3_c4_c5_angle_degrees": 60, "energy_kj_per_mol": 0}
{"n2_c3_c4_c5_angle_degrees": 90, "energy_kj_per_mol": 1}
{"n2_c3_c4_c5_angle_degrees": 120, "energy_kj_per_mol": 0}
{"n2_c3_c4_c5_angle_degrees": 150, "energy_kj_per_mol": 0}
{"n2_c3_c4_c5_angle_degrees": 180, "energy_kj_per_mol": 1}

Cc1cccc(CF)c1:

{"c5_c6_c7_f8_angle_degrees": -150, "energy_kj_per_mol": 1}
{"c5_c6_c7_f8_angle_degrees": -120, "energy_kj_per_mol": 0}
{"c5_c6_c7_f8_angle_degrees": -90, "energy_kj_per_mol": 0}
{"c5_c6_c7_f8_angle_degrees": -60, "energy_kj_per_mol": 1}
{"c5_c6_c7_f8_angle_degrees": -30, "energy_kj_per_mol": 1}
{"c5_c6_c7_f8_angle_degrees": 0, "energy_kj_per_mol": 1}
{"c5_c6_c7_f8_angle_degrees": 30, "energy_kj_per_mol": 1}
{"c5_c6_c7_f8_angle_degrees": 60, "energy_kj_per_mol": 1}
{"c5_c6_c7_f8_angle_degrees": 90, "energy_kj_per_mol": 0}
{"c5_c6_c7_f8_angle_degrees": 120, "energy_kj_per_mol": 0}
{"c5_c6_c7_f8_angle_degrees": 150, "energy_kj_per_mol": 1}
{"c5_c6_c7_f8_angle_degrees": 180, "energy_kj_per_mol": 1}